## Reaction thermochemistry (computed, isolated molecules, 298.15 K, machine-learned potential, ±0.6 kcal/mol)

| reaction | reaction enthalpy (kcal/mol) | ΔG (kcal/mol) |
| --- | --- | --- |
| C#Cc1ccc(OO)cc1 + ClCl (chlorine) = C#Cc1ccc(OO)cc1Cl + Cl (hydrogen chloride) | -28.1 | -27.4 |
| COC(=S)CS(C)=O + C (methane) = CCS(C)=O + COC=S | 6.2 | 3.9 |
| NC(=O)c1cc(F)n[nH]1 + ClCl (chlorine) = NC(=O)c1[nH]nc(F)c1Cl + Cl (hydrogen chloride) | -25.4 | -24.1 |
| C=CC(=C)S(C)(=O)=O + ClCl (chlorine) = C=CC(=C)S(=O)(=O)CCl + Cl (hydrogen chloride) | -22.9 | -22.4 |